# Bond strengths (calculated, isolated molecules, 298.15 K, some bonds left out, ±0.5 kcal/mol)

## CS(=O)(=O)C1CCSCC1SCC#N

{"bond": "C-S", "radicals_formed": "CS(=O)(=O)C1CCSCC1[S] + [CH2]C#N", "bond_dissociation_enthalpy_kcal_per_mol": 63.9}
{"bond": "C-S", "radicals_formed": "[CH3] (methyl radical) + N#CCSC1CSCCC1[S](=O)=O", "bond_dissociation_enthalpy_kcal_per_mol": 69.2}
{"bond": "C-S", "radicals_formed": "CS(=O)(=O)C1[CH]CSCC1 + N#CC[S]", "bond_dissociation_enthalpy_kcal_per_mol": 72.8}
{"bond": "C-H", "radicals_formed": "CS(=O)(=O)C1CCSCC1S[CH]C#N + [H] (hydrogen atom)", "bond_dissociation_enthalpy_kcal_per_mol": 85.7}
{"bond": "C-H", "radicals_formed": "CS(=O)(=O)C1CCS[CH]C1SCC#N + [H] (hydrogen atom)", "bond_dissociation_enthalpy_kcal_per_mol": 91.2}
{"bond": "C-H", "radicals_formed": "CS(=O)(=O)[C]1CCSCC1SCC#N + [H] (hydrogen atom)", "bond_dissociation_enthalpy_kcal_per_mol": 93.9}
{"bond": "C-H", "radicals_formed": "CS(=O)(=O)C1C[CH]SCC1SCC#N + [H] (hydrogen atom)", "bond_dissociation_enthalpy_kcal_per_mol": 95.0}
{"bond": "C-H", "radicals_formed": "CS(=O)(=O)C1[CH]CSCC1SCC#N + [H] (hydrogen atom)", "bond_dissociation_enthalpy_kcal_per_mol": 98.0}
{"bond": "C-H", "radicals_formed": "[CH2]S(=O)(=O)C1CCSCC1SCC#N + [H] (hydrogen atom)", "bond_dissociation_enthalpy_kcal_per_mol": 102.9}
{"bond": "C-C", "radicals_formed": "[CH2]SC1CSCCC1S(C)(=O)=O + [C]#N", "bond_dissociation_enthalpy_kcal_per_mol": 111.9}

## CS(=O)(=O)C1CCSO1

{"bond": "C-S", "radicals_formed": "C[S](=O)=O + [CH]1CCSO1", "bond_dissociation_enthalpy_kcal_per_mol": 66.9}
{"bond": "C-S", "radicals_formed": "[CH3] (methyl radical) + O=[S](=O)C1CCSO1", "bond_dissociation_enthalpy_kcal_per_mol": 71.7}
{"bond": "C-H", "radicals_formed": "CS(=O)(=O)C1C[CH]SO1 + [H] (hydrogen atom)", "bond_dissociation_enthalpy_kcal_per_mol": 91.7}
{"bond": "C-H", "radicals_formed": "CS(=O)(=O)[C]1CCSO1 + [H] (hydrogen atom)", "bond_dissociation_enthalpy_kcal_per_mol": 94.8}
{"bond": "C-H", "radicals_formed": "CS(=O)(=O)C1[CH]CSO1 + [H] (hydrogen atom)", "bond_dissociation_enthalpy_kcal_per_mol": 99.3}
{"bond": "C-H", "radicals_formed": "[CH2]S(=O)(=O)C1CCSO1 + [H] (hydrogen atom)", "bond_dissociation_enthalpy_kcal_per_mol": 104.9}

## CS(=O)(=O)C1CNCN1

{"bond": "C-S", "radicals_formed": "C[S](=O)=O + [CH]1CNCN1", "bond_dissociation_enthalpy_kcal_per_mol": 66.9}
{"bond": "C-S", "radicals_formed": "[CH3] (methyl radical) + O=[S](=O)C1CNCN1", "bond_dissociation_enthalpy_kcal_per_mol": 67.9}
{"bond": "C-H", "radicals_formed": "CS(=O)(=O)[C]1CNCN1 + [H] (hydrogen atom)", "bond_dissociation_enthalpy_kcal_per_mol": 89.7}
{"bond": "C-H", "radicals_formed": "CS(=O)(=O)C1[CH]NCN1 + [H] (hydrogen atom)", "bond_dissociation_enthalpy_kcal_per_mol": 90.5}
{"bond": "C-H", "radicals_formed": "CS(=O)(=O)C1CN[CH]N1 + [H] (hydrogen atom)", "bond_dissociation_enthalpy_kcal_per_mol": 90.7}
{"bond": "N-H", "radicals_formed": "CS(=O)(=O)C1C[N]CN1 + [H] (hydrogen atom)", "bond_dissociation_enthalpy_kcal_per_mol": 92.9}
{"bond": "N-H", "radicals_formed": "CS(=O)(=O)C1CNC[N]1 + [H] (hydrogen atom)", "bond_dissociation_enthalpy_kcal_per_mol": 94.1}
{"bond": "C-H", "radicals_formed": "[CH2]S(=O)(=O)C1CNCN1 + [H] (hydrogen atom)", "bond_dissociation_enthalpy_kcal_per_mol": 104.5}